Conformers of CN(C)C(=N)CCC(=O)O (computed, isolated molecules, atoms numbered as in the SMILES, hydrogens last, ±0.4 kJ/mol):

| conformer | shape | ΔE (kJ/mol) |
| --- | --- | --- |
| 1 | C1-N2-C4-N5 -160°; N2-C4-C6-C7 169°; C4-C6-C7-C8 79°; C6-C7-C8-O9 110°; C7-C8-O10-H22 6°; hydrogen bond O10-H···N5 1.74 Å | 0.00 |
| 2 | C1-N2-C4-N5 -165°; N2-C4-C6-C7 -177°; C4-C6-C7-C8 -77°; C6-C7-C8-O9 -109°; C7-C8-O10-H22 -6°; hydrogen bond O10-H···N5 1.75 Å | 0.34 |
| 3 | C1-N2-C4-N5 8°; N2-C4-C6-C7 -172°; C4-C6-C7-C8 -179°; C6-C7-C8-O9 0°; C7-C8-O10-H22 180° | 9.77 |
| 4 | C1-N2-C4-N5 6°; N2-C4-C6-C7 -66°; C4-C6-C7-C8 176°; C6-C7-C8-O9 -11°; C7-C8-O10-H22 179° | 10.06 |